**Heats of reaction, computed (isolated molecules, 298.15 K, from a machine-learned potential, ±3 kJ/mol)**

reaction,type,reaction enthalpy (kJ/mol)
Cc1ccc(S)s1 + nitric acid (O[N+](=O)[O-]) -> Cc1sc(S)cc1[N+](=O)[O-] + water (O),nitration of the aromatic ring with nitric acid,-121
Cc1ccc(S)s1 + nitric acid (O[N+](=O)[O-]) -> Cc1cc([N+](=O)[O-])c(S)s1 + water (O),nitration of the aromatic ring with nitric acid,-121
Cc1ccc(S)s1 + chlorine (ClCl) -> Cc1sc(S)cc1Cl + hydrogen chloride (Cl),chlorination of the aromatic ring,-118
Cc1ccc(S)s1 + chlorine (ClCl) -> Sc1ccc(CCl)s1 + hydrogen chloride (Cl),chlorination of a saturated carbon,-109